Deprotonation enthalpies (computed, gas phase, 298.15 K, from a machine-learned potential, ±2 kJ/mol):

CP(C)CC(=O)C1CCCC1:

ion formed	atom	deprotonation enthalpy (kJ/mol)
CP(C)[CH-]C(=O)C1CCCC1	C	1478.4
CP(C)CC(=O)[C-]1CCCC1	C	1519.3

CS(=O)(=O)c1cccc(CN)n1:

ion formed	atom	deprotonation enthalpy (kJ/mol)
[CH2-]S(=O)(=O)c1cccc(CN)n1	C	1513.1
CS(=O)(=O)c1cccc(C[NH-])n1	N	1586.5

Cc1cnnnc1O:

ion formed	atom	deprotonation enthalpy (kJ/mol)
Cc1cnnnc1[O-]	O	1386.4

CC(=O)NN1CCC([N+](=O)[O-])CC1:

ion formed	atom	deprotonation enthalpy (kJ/mol)
CC(=O)[N-]N1CCC([N+](=O)[O-])CC1	N	1447.9
CC(=O)NN1CC[C-]([N+](=O)[O-])CC1	C	1456.3
[CH2-]C(=O)NN1CCC([N+](=O)[O-])CC1	C	1526.9

CCCNC(=O)NCC#N:

ion formed	atom	deprotonation enthalpy (kJ/mol)
CCCNC(=O)[N-]CC#N	N	1444.8
CCC[N-]C(=O)NCC#N	N	1462.0
CCCNC(=O)N[CH-]C#N	C	1538.0

Sc1ccc(S)nc1:

ion formed	atom	deprotonation enthalpy (kJ/mol)
[S-]c1ccc(S)nc1	S	1388.2
[S-]c1ccc(S)cn1	S	1400.2

CSN1C(=O)CC(=O)NC1=O:

ion formed	atom	deprotonation enthalpy (kJ/mol)
CSn1c(=O)[cH-]c(=O)[nH]c1=O	C	1355.9
CSN1C(=O)CC(=O)[N-]C1=O	N	1392.2

C#CC(CCC(=O)OC)COC:

ion formed	atom	deprotonation enthalpy (kJ/mol)
C#CC(C[CH-]C(=O)OC)COC	C	1532.6
[C-]#CC(CCC(=O)OC)COC	C	1564.3

NCNC[N+](=O)[O-]:

ion formed	atom	deprotonation enthalpy (kJ/mol)
NCN[CH-][N+](=O)[O-]	C	1471.5
[NH-]CNC[N+](=O)[O-]	N	1588.9